Conformers, calculated (gas phase, atoms numbered as in the SMILES, hydrogens last, from a machine-learned potential, ±0.1 kcal/mol)

CN(c1cc2c(N)ccnc2cc1NN)[C@@H]1CC[C@](C=O)(NN)N1

{"conformer": "1", "shape": "C1-N2-C3-C4 111°; C5-C6-N7-H29 -30°; C12-C13-N14-N15 20°; C13-N14-N15-H35 27°; C1-N2-C16-C17 -179°; hydrogen bond N14-H···N24 1.89 Å; hydrogen bond N24-H···O21 2.20 Å", "relative_energy_kcal_per_mol": 0.00}
{"conformer": "2", "shape": "C1-N2-C3-C4 114°; C5-C6-N7-H29 -163°; C12-C13-N14-N15 18°; C13-N14-N15-H35 -153°; C1-N2-C16-C17 72°", "relative_energy_kcal_per_mol": 4.33}
{"conformer": "3", "shape": "C1-N2-C3-C4 29°; C5-C6-N7-H29 33°; C12-C13-N14-N15 -20°; C13-N14-N15-H35 83°; C1-N2-C16-C17 66°", "relative_energy_kcal_per_mol": 6.48}
{"conformer": "4", "shape": "C1-N2-C3-C4 43°; C5-C6-N7-H29 32°; C12-C13-N14-N15 23°; C13-N14-N15-H35 98°; C1-N2-C16-C17 64°; hydrogen bond N24-H···O21 2.23 Å", "relative_energy_kcal_per_mol": 6.51}
{"conformer": "5", "shape": "C1-N2-C3-C4 114°; C5-C6-N7-H29 -15°; C12-C13-N14-N15 18°; C13-N14-N15-H35 85°; C1-N2-C16-C17 72°", "relative_energy_kcal_per_mol": 6.68}

CN(c1cc2ccccc2cn1)c1[nH]nc2ccccc12

{"conformer": "1", "shape": "C1-N2-C3-C4 11°; C1-N2-C13-N14 156°; hydrogen bond N14-H···N12 2.06 Å", "relative_energy_kcal_per_mol": 0.00}
{"conformer": "2", "shape": "C1-N2-C3-C4 169°; C1-N2-C13-N14 92°", "relative_energy_kcal_per_mol": 0.95}
{"conformer": "3", "shape": "C1-N2-C3-C4 166°; C1-N2-C13-N14 107°", "relative_energy_kcal_per_mol": 1.03}
{"conformer": "4", "shape": "C1-N2-C3-C4 -5°; C1-N2-C13-N14 99°", "relative_energy_kcal_per_mol": 2.37}

CN(c1cc2cnccc2cn1)C1OCCO1

{"conformer": "1", "shape": "C1-N2-C3-C4 -3°; C1-N2-C13-O14 63°", "relative_energy_kcal_per_mol": 0.00}
{"conformer": "2", "shape": "C1-N2-C3-C4 3°; C1-N2-C13-O14 58°", "relative_energy_kcal_per_mol": 0.03}
{"conformer": "3", "shape": "C1-N2-C3-C4 140°; C1-N2-C13-O14 50°", "relative_energy_kcal_per_mol": 1.43}

CN(c1cc[nH]c1)[C@@H]1CC[C@@H]2N[C@@H](C(=O)O)N[C@H]2C1

{"conformer": "1", "shape": "C1-N2-C3-C4 -69°; C1-N2-C8-C9 -59°; N12-C13-C14-O15 -178°; C13-C14-O16-H35 -2°; N2 on C8 axial; N12 on C11 equatorial; N17 on C18 equatorial; hydrogen bond O16-H···N12 1.92 Å", "relative_energy_kcal_per_mol": 0.00}
{"conformer": "2", "shape": "C1-N2-C3-C4 -46°; C1-N2-C8-C9 -174°; N12-C13-C14-O15 154°; C13-C14-O16-H35 10°; N2 on C8 axial; N12 on C11 equatorial; N17 on C18 equatorial; hydrogen bond O16-H···N12 1.94 Å", "relative_energy_kcal_per_mol": 1.92}
{"conformer": "3", "shape": "C1-N2-C3-C4 178°; C1-N2-C8-C9 51°; N12-C13-C14-O15 96°; C13-C14-O16-H35 176°; N2 on C8 axial; N12 on C11 equatorial; N17 on C18 equatorial; hydrogen bond N17-H···O15 2.22 Å", "relative_energy_kcal_per_mol": 2.65}
{"conformer": "4", "shape": "C1-N2-C3-C4 179°; C1-N2-C8-C9 58°; N12-C13-C14-O15 154°; C13-C14-O16-H35 9°; hydrogen bond O16-H···N12 1.96 Å", "relative_energy_kcal_per_mol": 2.90}
{"conformer": "5", "shape": "C1-N2-C3-C4 -24°; C1-N2-C8-C9 59°; N12-C13-C14-O15 152°; C13-C14-O16-H35 10°; hydrogen bond O16-H···N12 1.96 Å", "relative_energy_kcal_per_mol": 3.93}